A distorted molecule: computed positions (Å) and forces (eV/Å, ±0.009); atoms in the order of the SMILES, hydrogens last

**CS(=O)(=O)[C@H](CCCO)N=O**

Energy above the relaxed shape: 2.16 eV

atom x y z Fx Fy Fz
C1 1.52 1.90 1.93 0.03 -0.02 -0.01
S2 0.47 0.54 1.56 -0.14 0.09 -0.01
O3 0.93 -0.60 2.30 0.03 -0.05 0.00
O4 -0.89 0.97 1.68 0.08 -0.03 0.05
C5 0.76 0.24 -0.19 0.01 0.10 -0.04
C6 0.33 -1.17 -0.59 -0.12 0.13 -0.12
C7 -1.15 -1.46 -0.38 1.04 -2.89 -0.22
C8 -2.10 -0.77 -1.22 0.69 9.43 4.57
O9 -1.73 -0.27 -2.44 -0.15 -2.19 -1.64
N10 2.24 0.32 -0.43 0.00 0.00 -0.01
O11 2.51 0.96 -1.41 -0.01 -0.02 0.02
H12 1.27 2.74 1.28 -0.01 0.00 -0.01
H13 2.56 1.60 1.82 -0.01 0.01 0.00
H14 1.31 2.15 2.97 0.00 0.00 0.01
H15 0.26 1.02 -0.76 -0.02 -0.02 0.02
H16 0.58 -1.27 -1.64 0.02 -0.01 0.01
H17 0.93 -1.88 -0.02 -0.08 0.01 0.00
H18 -1.40 -1.48 0.68 -0.33 0.24 -0.25
H19 -1.34 -2.47 -0.77 0.85 -0.97 0.61
H20 -3.11 -0.81 -0.98 -1.74 -1.15 -0.33
H21 -2.01 0.50 -0.60 -0.54 -2.93 -0.97
H22 -1.95 -1.06 -2.93 0.39 0.27 -1.69

Bond to hydrogen, length, relaxed length, force on H away from its neighbour:
C1–H12 1.09 1.09 0.01
C1–H13 1.09 1.09 -0.01
C1–H14 1.09 1.09 0.01
C5–H15 1.09 1.09 -0.02
C6–H16 1.08 1.08 0.00
C6–H17 1.09 1.09 -0.05
C7–H18 1.09 1.09 -0.17
C7–H19 1.10 1.10 0.53
C8–H20 1.04 1.09 1.66
C8–H21 1.42 1.08 -3.09
O9–H22 0.96 0.96 0.55